Conformers (calculated, gas phase, atoms numbered as in the SMILES, hydrogens last, machine-learned potential, ±0.4 kJ/mol)

CC(=O)c1ccc(C)c(C(=O)C[C@H]2Cc3cnnnc32)n1

conformer: shape | energy above the lowest (kJ/mol)
1: C1-C2-C4-C5 -174°; C7-C9-C10-O11 -5°; C9-C10-C12-C13 -91°; C10-C12-C13-C14 -49° | 0.00
2: C1-C2-C4-C5 -180°; C7-C9-C10-O11 3°; C9-C10-C12-C13 178°; C10-C12-C13-C14 72° | 0.25
3: C1-C2-C4-C5 180°; C7-C9-C10-O11 -4°; C9-C10-C12-C13 -180°; C10-C12-C13-C14 70° | 0.37
4: C1-C2-C4-C5 172°; C7-C9-C10-O11 2°; C9-C10-C12-C13 93°; C10-C12-C13-C14 -171° | 1.20
5: C1-C2-C4-C5 -179°; C7-C9-C10-O11 -28°; C9-C10-C12-C13 -57°; C10-C12-C13-C14 -154° | 3.15

O/N=C/c1cccc(Oc2ncncn2)c1

1: H17-O1-N2-C3 180°; N2-C3-C4-C5 179°; C7-C8-O9-C10 92°; C8-O9-C10-N11 -179° | 0.00
2: H17-O1-N2-C3 180°; N2-C3-C4-C5 179°; C7-C8-O9-C10 -107°; C8-O9-C10-N11 3° | 0.14
3: H17-O1-N2-C3 180°; N2-C3-C4-C5 179°; C7-C8-O9-C10 77°; C8-O9-C10-N11 -179° | 0.15
4: H17-O1-N2-C3 -180°; N2-C3-C4-C5 0°; C7-C8-O9-C10 -105°; C8-O9-C10-N11 2° | 0.72
5: H17-O1-N2-C3 -180°; N2-C3-C4-C5 1°; C7-C8-O9-C10 -89°; C8-O9-C10-N11 178° | 0.77

O/N=C\c1cccc(Oc2ncncn2)c1

1: H17-O1-N2-C3 -180°; N2-C3-C4-C5 180°; C7-C8-O9-C10 -90°; C8-O9-C10-N11 -179° | 0.00
2: H17-O1-N2-C3 180°; N2-C3-C4-C5 -177°; C7-C8-O9-C10 -99°; C8-O9-C10-N11 180° | 0.00
3: H17-O1-N2-C3 180°; N2-C3-C4-C5 179°; C7-C8-O9-C10 -82°; C8-O9-C10-N11 -1° | 0.10
4: H17-O1-N2-C3 -180°; N2-C3-C4-C5 -3°; C7-C8-O9-C10 90°; C8-O9-C10-N11 0° | 1.05

C[C@H](CO)c1ccncc1

1: C1-C2-C3-O4 176°; C2-C3-O4-H17 61°; C1-C2-C5-C6 -126° | 0.00
2: C1-C2-C3-O4 -63°; C2-C3-O4-H17 -65°; C1-C2-C5-C6 31° | 1.20
3: C1-C2-C3-O4 61°; C2-C3-O4-H17 179°; C1-C2-C5-C6 -124° | 3.74
4: C1-C2-C3-O4 -57°; C2-C3-O4-H17 -172°; C1-C2-C5-C6 -126° | 5.49